# Reaction thermochemistry (calculated, isolated molecules, 298.15 K, ±3 kJ/mol)

reaction	type	heat of reaction (kJ/mol)
CNS(=O)(=O)COC(C)=O + water (O) ⇌ acetic acid (CC(=O)O) + CNS(=O)(=O)CO	hydrolysis of the C(=O)-O bond	1.7
CNS(=O)(=O)COC(C)=O + chlorine (ClCl) ⇌ CNS(=O)(=O)C(Cl)OC(C)=O + hydrogen chloride (Cl)	chlorination of a saturated carbon	-107.4
CC(=O)Nc1ccc(Cl)s1 + water (O) ⇌ acetic acid (CC(=O)O) + Nc1ccc(Cl)s1	hydrolysis of the C(=O)-N bond	15.3
CC(=O)Nc1ccc(Cl)s1 + nitric acid (O[N+](=O)[O-]) ⇌ CC(=O)Nc1sc(Cl)cc1[N+](=O)[O-] + water (O)	nitration of the aromatic ring with nitric acid	-141.7
CC(CCO)S(C)(=O)=O ⇌ CC(CC=O)S(C)(=O)=O + hydrogen ([H][H])	loss of hydrogen from the alcohol	75.8
CC(CCO)S(C)(=O)=O + methane (C) ⇌ 1-propanol (CCCO) + CCS(C)(=O)=O	exchange of groups with methane	26.5
CCC=CBr + hydrogen bromide (Br) ⇌ CCCC(Br)Br	addition of hydrogen bromide to the C=C bond	-61.3
CCC=CBr + chlorine (ClCl) ⇌ CC(Cl)C=CBr + hydrogen chloride (Cl)	chlorination of a saturated carbon	-123.9
C#CC1C=CCCC1C(=C)C + water (O) ⇌ C#CC1C=CCCC1C(C)CO	addition of water to the C=C bond	-24.5
C#CC1C=CCCC1C(=C)C + methane (C) ⇌ C#CC1C=CCCC1C + propene (C=CC)	exchange of groups with methane	18.3
CC(C)(C)CCC(Cl)Cl + methane (C) ⇌ neopentane (CC(C)(C)C) + CCC(Cl)Cl	exchange of groups with methane	6.3
CC(C)(C)CCC(Cl)Cl ⇌ CC(C)(C)CC=CCl + hydrogen chloride (Cl)	loss of hydrogen chloride	49.1
C=CCC(=O)OCF + hydrogen ([H][H]) ⇌ CCCC(=O)OCF	hydrogenation of the C=C bond	-131.2
C=CCC(=O)OCF + methane (C) ⇌ propene (C=CC) + CC(=O)OCF	exchange of groups with methane	5.2
CP(C)COCOCC(F)(F)F + methane (C) ⇌ CC(F)(F)F + COCOCP(C)C	exchange of groups with methane	1.0
CP(C)COCOCC(F)(F)F + methane (C) ⇌ CCOCOCP(C)C + fluoroform (FC(F)F)	exchange of groups with methane	32.6
CC1OC1CN + water (O) ⇌ CC(O)C(O)CN	opening of the epoxide with water	-101.6
CC1OC1CN + chlorine (ClCl) ⇌ NCC1OC1CCl + hydrogen chloride (Cl)	chlorination of a saturated carbon	-113.6
Cc1cccc(N[N+](=O)[O-])c1 + chlorine (ClCl) ⇌ O=[N+]([O-])Nc1cccc(CCl)c1 + hydrogen chloride (Cl)	chlorination of a saturated carbon	-111.2
Cc1cccc(N[N+](=O)[O-])c1 + chlorine (ClCl) ⇌ Cc1cccc(N[N+](=O)[O-])c1Cl + hydrogen chloride (Cl)	chlorination of the aromatic ring	-123.7
CC(=O)NCC(=O)CN + hydroxylamine (NO) ⇌ CC(=O)NCC(CN)=NO + water (O)	oxime formation	-43.1
CC(=O)NCC(=O)CN + hydrogen cyanide (C#N) ⇌ CC(=O)NCC(O)(C#N)CN	addition of hydrogen cyanide to the carbonyl group	-60.8
N#CC1=CCCS1(=O)=O + hydrogen chloride (Cl) ⇌ N#CC1(Cl)CCCS1(=O)=O	addition of hydrogen chloride to the C=C bond	-26.1
N#CC1=CCCS1(=O)=O + chlorine (ClCl) ⇌ N#CC1=CC(Cl)CS1(=O)=O + hydrogen chloride (Cl)	chlorination of a saturated carbon	-106.9